# Calculated conformers of O[C@H](c1nccnn1)[C@@]12CCCC[C@H]1NCCC2 (gas phase, atoms numbered as in the SMILES, hydrogens last, machine-learned potential, ±0.4 kJ/mol)

conformer	shape	energy above the lowest (kJ/mol)
1	H19-O1-C2-C3 24°; O1-C2-C3-N4 153°; O1-C2-C9-C10 -165°; C2 on C9 axial; C18 on C9 equatorial; N15 on C14 equatorial; C2 on C9 axial; C10 on C9 equatorial; C13 on C14 equatorial; hydrogen bond O1-H···N8 2.02 Å; hydrogen bond N15-H···O1 2.16 Å	0.0
2	H19-O1-C2-C3 27°; O1-C2-C3-N4 -27°; O1-C2-C9-C10 -162°; C2 on C9 axial; C18 on C9 equatorial; N15 on C14 equatorial; C2 on C9 axial; C10 on C9 equatorial; C13 on C14 equatorial; hydrogen bond O1-H···N4 2.05 Å; hydrogen bond N15-H···O1 2.16 Å	1.3
3	H19-O1-C2-C3 35°; O1-C2-C3-N4 146°; O1-C2-C9-C10 43°; C2 on C9 axial; C18 on C9 equatorial; N15 on C14 equatorial; C2 on C9 axial; C10 on C9 equatorial; C13 on C14 equatorial; hydrogen bond O1-H···N8 2.13 Å	10.3
4	H19-O1-C2-C3 39°; O1-C2-C3-N4 -33°; O1-C2-C9-C10 44°; C2 on C9 axial; C18 on C9 equatorial; N15 on C14 equatorial; C2 on C9 axial; C10 on C9 equatorial; C13 on C14 equatorial; hydrogen bond O1-H···N4 2.19 Å	10.7